Computed enthalpies of isomers (isolated molecules, 298.15 K, machine-learned potential, ±0.9 kJ/mol)

**C8H14N2OS**

| isomer | enthalpy above the lowest of these (kJ/mol) |
| --- | --- |
| C[S@@](=O)C[C@@](N)(C#N)C1CCC1 | 3 |
| C[S@@](=O)C[C@](N)(C#N)C1CCC1 | 0 |

**C10H12NO3P**

| isomer | enthalpy above the lowest of these (kJ/mol) |
| --- | --- |
| CP(C)[C@@H]1C(=O)NC(=O)[C@H]1c1ccco1 | 0 |
| CP(C)[C@@H]1C(=O)NC(=O)[C@@H]1c1ccco1 | 4 |

**C9H17NO2**

| isomer | enthalpy above the lowest of these (kJ/mol) |
| --- | --- |
| CC(C)[C@@H]1CCCC[C@H]1[N+](=O)[O-] | 0 |
| CC(C)[C@@H]1CCCC[C@@H]1[N+](=O)[O-] | 9 |

**C15H19NO**

| isomer | enthalpy above the lowest of these (kJ/mol) |
| --- | --- |
| CC(=O)N[C@@H]1CCC=C[C@H]1c1ccc(C)cc1 | 1 |
| CC(=O)N[C@@H]1CCC=C[C@@H]1c1ccc(C)cc1 | 0 |

**C7H13ClN2O**

| isomer | enthalpy above the lowest of these (kJ/mol) |
| --- | --- |
| NC(=O)CN[C@@H]1CC[C@@H](Cl)C1 | 2 |
| NC(=O)CN[C@@H]1CC[C@H](Cl)C1 | 0 |

**C10H16O3**

| isomer | enthalpy above the lowest of these (kJ/mol) |
| --- | --- |
| CC(=O)O[C@@H]1CCC=C[C@@H]1CCO | 6 |
| CC(=O)O[C@@H]1CCC=C[C@H]1CCO | 0 |